Conformers (calculated, isolated molecules, atoms numbered as in the SMILES, hydrogens last, machine-learned potential, ±0.4 kJ/mol)

C=CO[C@@H](C=C)CCO

conformer: shape | ΔE (kJ/mol)
1: C1-C2-O3-C4 -1°; C2-O3-C4-C5 75°; O3-C4-C5-C6 -136°; O3-C4-C7-C8 57°; C4-C7-C8-O9 -77° | 0.0
2: C1-C2-O3-C4 -7°; C2-O3-C4-C5 81°; O3-C4-C5-C6 6°; O3-C4-C7-C8 -57°; C4-C7-C8-O9 75° | 1.2
3: C1-C2-O3-C4 1°; C2-O3-C4-C5 159°; O3-C4-C5-C6 -132°; O3-C4-C7-C8 167°; C4-C7-C8-O9 -63° | 4.2
4: C1-C2-O3-C4 -1°; C2-O3-C4-C5 78°; O3-C4-C5-C6 -135°; O3-C4-C7-C8 66°; C4-C7-C8-O9 63° | 4.5
5: C1-C2-O3-C4 -179°; C2-O3-C4-C5 67°; O3-C4-C5-C6 -126°; O3-C4-C7-C8 -59°; C4-C7-C8-O9 72° | 5.6

FC(F)(F)[C@@H]1CCOCN1

1: F1-C2-C5-C6 -54°; C2 on C5 equatorial | 0.0
2: F1-C2-C5-C6 62°; C2 on C5 axial | 9.6
3: F1-C2-C5-C6 177°; C2 on C5 equatorial | 11.2
4: F1-C2-C5-C6 -64° | 20.8
5: F1-C2-C5-C6 180° | 31.8